Effects of one substituent (computed, isolated molecules, 298.15 K, ±2 kJ/mol):

**Deprotonation enthalpy**

substituent: molecule | product | deprotonation enthalpy (kJ/mol)
formyl: CN(C)CC(N)CC=O | CN(C)CC(N)[CH-]C=O | 1512
cyano: CN(C)CC(N)CC#N | CN(C)CC(N)[CH-]C#N | 1545
acetyl: CC(=O)CC(N)CN(C)C | CC(=O)[CH-]C(N)CN(C)C | 1518
carboxy: CN(C)CC(N)CC(=O)O | CN(C)CC(N)[CH-]C(=O)O | 1534
carbamoyl: CN(C)CC(N)CC(N)=O | CN(C)CC(N)[CH-]C(N)=O | 1557
methylsulfonyl: CN(C)CC(N)CS(C)(=O)=O | CN(C)CC(N)[CH-]S(C)(=O)=O | 1522
nitro: CN(C)CC(N)C[N+](=O)[O-] | CN(C)CC(N)[CH-][N+](=O)[O-] | 1478
methoxycarbonyl: COC(=O)CC(N)CN(C)C | COC(=O)[CH-]C(N)CN(C)C | 1542

**Proton affinity**

substituent: molecule | product | proton affinity (kJ/mol)
chloro: Sc1nccc(Cl)n1 | Sc1nccc(Cl)[nH+]1 | 868
ethynyl: C#Cc1ccnc(S)n1 | C#Cc1ccnc(S)[nH+]1 | 897
phenyl: Sc1nccc(-c2ccccc2)n1 | Sc1nccc(-c2ccccc2)[nH+]1 | 921
amino: Nc1ccnc(S)n1 | Nc1ccnc(S)[nH+]1 | 910
tert-butyl: CC(C)(C)c1ccnc(S)n1 | CC(C)(C)c1ccnc(S)[nH+]1 | 922
cyclopropyl: Sc1nccc(C2CC2)n1 | Sc1nccc(C2CC2)[nH+]1 | 912
aminomethyl: NCc1ccnc(S)n1 | NCc1ccnc(S)[nH+]1 | 942
acetyl: CC(=O)c1ccnc(S)n1 | CC(=O)c1ccnc(S)[nH+]1 | 896
fluoro: Fc1ccnc(S)n1 | Fc1ccnc(S)[nH+]1 | 848
methoxycarbonyl: COC(=O)c1ccnc(S)n1 | COC(=O)c1ccnc(S)[nH+]1 | 909
formyl: O=Cc1ccnc(S)n1 | O=Cc1ccnc(S)[nH+]1 | 880
dimethylamino: CN(C)c1ccnc(S)n1 | CN(C)c1ccnc(S)[nH+]1 | 937
ethyl: CCc1ccnc(S)n1 | CCc1ccnc(S)[nH+]1 | 913
methylsulfonyl: CS(=O)(=O)c1ccnc(S)n1 | CS(=O)(=O)c1ccnc(S)[nH+]1 | 868
hydroxymethyl: OCc1ccnc(S)n1 | OCc1ccnc(S)[nH+]1 | 917
acetoxy: CC(=O)Oc1ccnc(S)n1 | CC(=O)Oc1ccnc(S)[nH+]1 | 908
acetamido: CC(=O)Nc1ccnc(S)n1 | CC(=O)Nc1ccnc(S)[nH+]1 | 924
methylthio: CSc1ccnc(S)n1 | CSc1ccnc(S)[nH+]1 | 903
isopropyl: CC(C)c1ccnc(S)n1 | CC(C)c1ccnc(S)[nH+]1 | 917
mercapto: Sc1ccnc(S)n1 | Sc1ccnc(S)[nH+]1 | 885
benzyl: Sc1nccc(Cc2ccccc2)n1 | Sc1nccc(Cc2ccccc2)[nH+]1 | 934
methoxy: COc1ccnc(S)n1 | COc1ccnc(S)[nH+]1 | 897
trifluoromethyl: FC(F)(F)c1ccnc(S)n1 | FC(F)(F)c1ccnc(S)[nH+]1 | 853
nitro: O=[N+]([O-])c1ccnc(S)n1 | O=[N+]([O-])c1ccnc(S)[nH+]1 | 841
hydroxy: Oc1ccnc(S)n1 | Oc1ccnc(S)[nH+]1 | 876
carbamoyl: NC(=O)c1ccnc(S)n1 | NC(=O)c1ccnc(S)[nH+]1 | 887
bromo: Sc1nccc(Br)n1 | Sc1nccc(Br)[nH+]1 | 873
carboxy: O=C(O)c1ccnc(S)n1 | O=C(O)c1ccnc(S)[nH+]1 | 883
vinyl: C=Cc1ccnc(S)n1 | C=Cc1ccnc(S)[nH+]1 | 906
cyano: N#Cc1ccnc(S)n1 | N#Cc1ccnc(S)[nH+]1 | 841